## Enthalpies of isomers, calculated (isolated molecules, 298.15 K, ±0.9 kJ/mol)

### C11H21N

{"isomer": "C[C@@H]1CC[C@H]2CCC[C@@H]2CCN1", "enthalpy_above_the_lowest_of_these_kj_per_mol": 0}
{"isomer": "C[C@@H]1CC[C@@H]2CCC[C@H]2CCN1", "enthalpy_above_the_lowest_of_these_kj_per_mol": 5}
{"isomer": "C[C@@H]1CC[C@@H]2CCC[C@@H]2CCN1", "enthalpy_above_the_lowest_of_these_kj_per_mol": 6}
{"isomer": "C[C@@H]1CC[C@H]2CCC[C@H]2CCN1", "enthalpy_above_the_lowest_of_these_kj_per_mol": 6}

### C11H14FN5O2S

{"isomer": "CNc1ccnnc1CO[C@@H]1[C@@H](SCF)O[C@]1(N)C#N", "enthalpy_above_the_lowest_of_these_kj_per_mol": 0}
{"isomer": "CNc1ccnnc1CO[C@@H]1[C@H](SCF)O[C@]1(N)C#N", "enthalpy_above_the_lowest_of_these_kj_per_mol": 1}
{"isomer": "CNc1ccnnc1CO[C@@H]1[C@@H](SCF)O[C@@]1(N)C#N", "enthalpy_above_the_lowest_of_these_kj_per_mol": 11}
{"isomer": "CNc1ccnnc1CO[C@@H]1[C@H](SCF)O[C@@]1(N)C#N", "enthalpy_above_the_lowest_of_these_kj_per_mol": 12}

### C7H15N3O3

{"isomer": "CCO[C@@H]1N[C@@](O)(C(N)=O)C[C@@H]1N", "enthalpy_above_the_lowest_of_these_kj_per_mol": 0}
{"isomer": "CCO[C@@H]1N[C@](O)(C(N)=O)C[C@@H]1N", "enthalpy_above_the_lowest_of_these_kj_per_mol": 0}
{"isomer": "CCO[C@@H]1N[C@](O)(C(N)=O)C[C@H]1N", "enthalpy_above_the_lowest_of_these_kj_per_mol": 2}
{"isomer": "CCO[C@@H]1N[C@@](O)(C(N)=O)C[C@H]1N", "enthalpy_above_the_lowest_of_these_kj_per_mol": 3}

### C15H18O3

{"isomer": "C=C[C@H](C[C@H](C=C)C(=O)OC)Oc1ccccc1", "enthalpy_above_the_lowest_of_these_kj_per_mol": 0}
{"isomer": "C=C[C@@H](C[C@H](C=C)C(=O)OC)Oc1ccccc1", "enthalpy_above_the_lowest_of_these_kj_per_mol": 3}

### C5H9F3NP

{"isomer": "CP(C)[C@@H]1N[C@H]1C(F)(F)F", "enthalpy_above_the_lowest_of_these_kj_per_mol": 0}
{"isomer": "CP(C)[C@@H]1N[C@@H]1C(F)(F)F", "enthalpy_above_the_lowest_of_these_kj_per_mol": 14}

### C5H8O3

{"isomer": "CC(=O)/C=C(\\O)CO", "enthalpy_above_the_lowest_of_these_kj_per_mol": 0}
{"isomer": "CC(=O)/C=C(/O)CO", "enthalpy_above_the_lowest_of_these_kj_per_mol": 27}